# Conformers (computed, isolated molecules, atoms numbered as in the SMILES, hydrogens last, ±0.1 kcal/mol)

## CC#C[C@@](N)(O)CS(C)(=O)=O

{"conformer": "1", "shape": "C3-C4-N5-H15 168°; C3-C4-O6-H17 69°; C3-C4-C7-S8 -62°; C4-C7-S8-C9 86°; hydrogen bond O6-H···O11 1.93 Å", "relative_energy_kcal_per_mol": 0.00}
{"conformer": "2", "shape": "C3-C4-N5-H15 162°; C3-C4-O6-H17 174°; C3-C4-C7-S8 174°; C4-C7-S8-C9 -90°; hydrogen bond O6-H···O11 2.04 Å", "relative_energy_kcal_per_mol": 0.55}
{"conformer": "3", "shape": "C3-C4-N5-H15 44°; C3-C4-O6-H17 -156°; C3-C4-C7-S8 61°; C4-C7-S8-C9 -82°; hydrogen bond N5-H···O11 2.09 Å", "relative_energy_kcal_per_mol": 1.59}
{"conformer": "4", "shape": "C3-C4-N5-H15 164°; C3-C4-O6-H17 65°; C3-C4-C7-S8 -58°; C4-C7-S8-C9 -154°; hydrogen bond O6-H···O10 1.95 Å", "relative_energy_kcal_per_mol": 1.84}
{"conformer": "5", "shape": "C3-C4-N5-H15 81°; C3-C4-O6-H17 69°; C3-C4-C7-S8 -62°; C4-C7-S8-C9 86°; hydrogen bond O6-H···O10 1.94 Å", "relative_energy_kcal_per_mol": 2.31}

## CC#C[C@@](N)(O)C[N+](=O)[O-]

{"conformer": "1", "shape": "C3-C4-N5-H14 47°; C3-C4-O6-H16 70°; C3-C4-C7-N8 -56°; C4-C7-N8-O9 -48°; hydrogen bond O6-H···O9 1.99 Å", "relative_energy_kcal_per_mol": 0.00}
{"conformer": "2", "shape": "C3-C4-N5-H14 53°; C3-C4-O6-H16 174°; C3-C4-C7-N8 174°; C4-C7-N8-O9 27°; hydrogen bond O6-H···O9 2.07 Å", "relative_energy_kcal_per_mol": 0.80}
{"conformer": "3", "shape": "C3-C4-N5-H14 -52°; C3-C4-O6-H16 168°; C3-C4-C7-N8 174°; C4-C7-N8-O9 -121°; hydrogen bond O6-H···O10 2.02 Å", "relative_energy_kcal_per_mol": 1.11}
{"conformer": "4", "shape": "C3-C4-N5-H14 90°; C3-C4-O6-H16 69°; C3-C4-C7-N8 -52°; C4-C7-N8-O9 132°; hydrogen bond O6-H···O10 2.04 Å", "relative_energy_kcal_per_mol": 1.50}
{"conformer": "5", "shape": "C3-C4-N5-H14 -165°; C3-C4-O6-H16 -74°; C3-C4-C7-N8 55°; C4-C7-N8-O9 69°", "relative_energy_kcal_per_mol": 1.62}